Calculated conformers (isolated molecules, atoms numbered as in the SMILES, hydrogens last, from a machine-learned potential, ±0.4 kJ/mol)

**C=C[C@H]1CCCC[C@@H]1O**

| conformer | shape | energy above the lowest (kJ/mol) |
| --- | --- | --- |
| 1 | C1-C2-C3-C4 131°; C7-C8-O9-H23 -168°; C2 on C3 equatorial; O9 on C8 equatorial | 0.00 |
| 2 | C1-C2-C3-C4 -105°; C7-C8-O9-H23 -170°; C2 on C3 equatorial; O9 on C8 equatorial | 5.91 |
| 3 | C1-C2-C3-C4 113°; C7-C8-O9-H23 55°; C2 on C3 equatorial; O9 on C8 equatorial | 9.90 |
| 4 | C1-C2-C3-C4 2°; C7-C8-O9-H23 -53°; C2 on C3 equatorial; O9 on C8 equatorial | 9.95 |
| 5 | C1-C2-C3-C4 -119°; C7-C8-O9-H23 48°; C2 on C3 equatorial; O9 on C8 equatorial | 13.82 |

**C=C[C@H]1CCCC[C@H]1OC**

| conformer | shape | energy above the lowest (kJ/mol) |
| --- | --- | --- |
| 1 | C1-C2-C3-C4 120°; C7-C8-O9-C10 -74°; C2 on C3 equatorial; O9 on C8 axial | 0.00 |
| 2 | C1-C2-C3-C4 18°; C7-C8-O9-C10 -167°; C2 on C3 axial; O9 on C8 equatorial | 5.71 |
| 3 | C1-C2-C3-C4 12°; C7-C8-O9-C10 -74°; C2 on C3 axial; O9 on C8 equatorial | 6.67 |
| 4 | C1-C2-C3-C4 -137°; C7-C8-O9-C10 -175°; C2 on C3 axial; O9 on C8 equatorial | 9.20 |
| 5 | C1-C2-C3-C4 2°; C7-C8-O9-C10 26°; C2 on C3 axial; O9 on C8 equatorial | 22.99 |

**C=C[C@H]1CCCC[C@@H]1OC**

| conformer | shape | energy above the lowest (kJ/mol) |
| --- | --- | --- |
| 1 | C1-C2-C3-C4 -2°; C7-C8-O9-C10 81°; C2 on C3 equatorial; O9 on C8 equatorial | 0.00 |
| 2 | C1-C2-C3-C4 128°; C7-C8-O9-C10 161°; C2 on C3 axial; O9 on C8 axial | 4.94 |
| 3 | C1-C2-C3-C4 -115°; C7-C8-O9-C10 78°; C2 on C3 equatorial; O9 on C8 equatorial | 5.26 |
| 4 | C1-C2-C3-C4 -134°; C7-C8-O9-C10 156°; C2 on C3 axial; O9 on C8 axial | 8.21 |
| 5 | C1-C2-C3-C4 -118°; C7-C8-O9-C10 -77°; C2 on C3 equatorial; O9 on C8 equatorial | 8.97 |

**C=C[C@H]1CCCC[C@H]1OC(C)=O**

| conformer | shape | energy above the lowest (kJ/mol) |
| --- | --- | --- |
| 1 | C1-C2-C3-C4 119°; C7-C8-O9-C10 -83°; C8-O9-C10-C11 180°; C2 on C3 equatorial; O9 on C8 axial | 0.00 |
| 2 | C1-C2-C3-C4 -1°; C7-C8-O9-C10 -85°; C8-O9-C10-C11 -179°; C2 on C3 equatorial; O9 on C8 axial | 1.40 |
| 3 | C1-C2-C3-C4 116°; C7-C8-O9-C10 -161°; C8-O9-C10-C11 -177°; C2 on C3 axial; O9 on C8 equatorial | 3.13 |
| 4 | C1-C2-C3-C4 13°; C7-C8-O9-C10 -82°; C8-O9-C10-C11 179°; C2 on C3 axial; O9 on C8 equatorial | 5.90 |
| 5 | C1-C2-C3-C4 -133°; C7-C8-O9-C10 -159°; C8-O9-C10-C11 -178°; C2 on C3 axial; O9 on C8 equatorial | 9.35 |

**C=C[C@H]1CCCC[C@H]1S(C)(=O)=O**

| conformer | shape | energy above the lowest (kJ/mol) |
| --- | --- | --- |
| 1 | C1-C2-C3-C4 121°; C7-C8-S9-C10 51°; C2 on C3 axial; S9 on C8 equatorial | 0.00 |
| 2 | C1-C2-C3-C4 100°; C7-C8-S9-C10 172°; C2 on C3 axial; S9 on C8 equatorial | 2.20 |
| 3 | C1-C2-C3-C4 -6°; C7-C8-S9-C10 -157°; C2 on C3 equatorial; S9 on C8 axial | 5.65 |
| 4 | C1-C2-C3-C4 -4°; C7-C8-S9-C10 43°; C2 on C3 axial; S9 on C8 equatorial | 7.11 |
| 5 | C1-C2-C3-C4 120°; C7-C8-S9-C10 -51°; C2 on C3 equatorial; S9 on C8 axial | 9.79 |

**C=C[C@H]1CCCC[C@@H]1c1ccccc1**

| conformer | shape | energy above the lowest (kJ/mol) |
| --- | --- | --- |
| 1 | C1-C2-C3-C4 117°; C7-C8-C9-C10 -66°; C2 on C3 equatorial; C9 on C8 equatorial | 0.00 |
| 2 | C1-C2-C3-C4 -4°; C7-C8-C9-C10 -65°; C2 on C3 equatorial; C9 on C8 equatorial | 0.83 |
| 3 | C1-C2-C3-C4 -113°; C7-C8-C9-C10 99°; C2 on C3 equatorial; C9 on C8 equatorial | 4.99 |
| 4 | C1-C2-C3-C4 130°; C7-C8-C9-C10 125° | 24.93 |
| 5 | C1-C2-C3-C4 124°; C7-C8-C9-C10 -63° | 27.36 |